# Bond lengths and angles of CC(=O)CC(=O)CC(=O)F (calculated, gas phase, atoms numbered as in the SMILES, hydrogens last)

bond    length (Å)
C1-C2   1.500
C2=O3   1.212
C2-C4   1.515
C4-C5   1.512
C5=O6   1.208
C5-C7   1.519
C7-C8   1.495
C8=O9   1.184
C8-F10  1.345

angle      value (degrees)
C1-C2-O3   122.6
C1-C2-C4   116.1
O3-C2-C4   121.3
C2-C4-C5   114.7
C4-C5-O6   121.0
C4-C5-C7   120.1
O6-C5-C7   118.9
C5-C7-C8   116.4
C7-C8-O9   129.6
C7-C8-F10  110.2
O9-C8-F10  120.2